Conformers, calculated (gas phase, atoms numbered as in the SMILES, hydrogens last, from a machine-learned potential, ±0.1 kcal/mol)

C[C@@H](Cc1ccc[nH]1)C[C@@H]1CCSC1:

{"conformer": "1", "shape": "C1-C2-C3-C4 -176°; C2-C3-C4-C5 -115°; C1-C2-C9-C10 63°; C2-C9-C10-C11 177°", "relative_energy_kcal_per_mol": 0.00}
{"conformer": "2", "shape": "C1-C2-C3-C4 -60°; C2-C3-C4-C5 -71°; C1-C2-C9-C10 60°; C2-C9-C10-C11 176°", "relative_energy_kcal_per_mol": 0.61}
{"conformer": "3", "shape": "C1-C2-C3-C4 67°; C2-C3-C4-C5 -87°; C1-C2-C9-C10 175°; C2-C9-C10-C11 -66°", "relative_energy_kcal_per_mol": 0.62}
{"conformer": "4", "shape": "C1-C2-C3-C4 62°; C2-C3-C4-C5 91°; C1-C2-C9-C10 62°; C2-C9-C10-C11 179°", "relative_energy_kcal_per_mol": 0.62}
{"conformer": "5", "shape": "C1-C2-C3-C4 -57°; C2-C3-C4-C5 -76°; C1-C2-C9-C10 179°; C2-C9-C10-C11 -57°", "relative_energy_kcal_per_mol": 0.87}

C[C@@H](Cc1ccc[nH]1)C[C@H]1CCSC1:

{"conformer": "1", "shape": "C1-C2-C3-C4 64°; C2-C3-C4-C5 93°; C1-C2-C9-C10 176°; C2-C9-C10-C11 -178°", "relative_energy_kcal_per_mol": 0.00}
{"conformer": "2", "shape": "C1-C2-C3-C4 -176°; C2-C3-C4-C5 69°; C1-C2-C9-C10 61°; C2-C9-C10-C11 62°", "relative_energy_kcal_per_mol": 0.44}
{"conformer": "3", "shape": "C1-C2-C3-C4 -63°; C2-C3-C4-C5 108°; C1-C2-C9-C10 56°; C2-C9-C10-C11 59°", "relative_energy_kcal_per_mol": 0.44}
{"conformer": "4", "shape": "C1-C2-C3-C4 -58°; C2-C3-C4-C5 -79°; C1-C2-C9-C10 177°; C2-C9-C10-C11 -175°", "relative_energy_kcal_per_mol": 0.57}
{"conformer": "5", "shape": "C1-C2-C3-C4 65°; C2-C3-C4-C5 92°; C1-C2-C9-C10 177°; C2-C9-C10-C11 177°", "relative_energy_kcal_per_mol": 0.70}

NCC(CO)CO:

{"conformer": "1", "shape": "H8-N1-C2-C3 -158°; N1-C2-C3-C4 56°; C2-C3-C4-O5 -78°; C3-C4-O5-H15 56°; C2-C3-C6-O7 169°; hydrogen bond O5-H···N1 2.07 Å", "relative_energy_kcal_per_mol": 0.00}
{"conformer": "2", "shape": "H8-N1-C2-C3 -168°; N1-C2-C3-C4 -58°; C2-C3-C4-O5 -49°; C3-C4-O5-H15 -67°; C2-C3-C6-O7 -66°; hydrogen bond O7-H···N1 1.98 Å", "relative_energy_kcal_per_mol": 0.47}
{"conformer": "3", "shape": "H8-N1-C2-C3 -72°; N1-C2-C3-C4 175°; C2-C3-C4-O5 -60°; C3-C4-O5-H15 -178°; C2-C3-C6-O7 68°; hydrogen bond O7-H···N1 1.96 Å", "relative_energy_kcal_per_mol": 1.03}
{"conformer": "4", "shape": "H8-N1-C2-C3 -71°; N1-C2-C3-C4 -61°; C2-C3-C4-O5 70°; C3-C4-O5-H15 -49°; C2-C3-C6-O7 -175°; hydrogen bond O5-H···N1 2.00 Å", "relative_energy_kcal_per_mol": 1.48}
{"conformer": "5", "shape": "H8-N1-C2-C3 -69°; N1-C2-C3-C4 176°; C2-C3-C4-O5 -172°; C3-C4-O5-H15 -178°; C2-C3-C6-O7 68°; hydrogen bond O7-H···N1 1.99 Å", "relative_energy_kcal_per_mol": 1.57}